Computed electron affinities of radicals (gas phase, 298.15 K, machine-learned potential, ±2 kJ/mol)

{"radical": "O=C[C]1CCN(Br)CC1", "anion": "O=C[C-]1CCN(Br)CC1", "electron_affinity_kj_per_mol": 190}